## Computed tautomers (gas phase, 298.15 K, machine-learned potential, ±0.018 eV)

{"tautomer_a": "COC1CC1CC(C)=O", "tautomer_b": "C=C(O)CC1CC1OC", "delta_h_a_to_b_ev": 0.413, "delta_g_a_to_b_ev": 0.479}
{"tautomer_a": "COC1CC1CC(C)=O", "tautomer_b": "COC1CC1C=C(C)O", "delta_h_a_to_b_ev": 0.375, "delta_g_a_to_b_ev": 0.423}